Computed effects of one substituent (isolated molecules, 298.15 K, from a machine-learned potential, ±0.4 kcal/mol)

Bond dissociation enthalpy

substituent	molecule	product	bond dissociation enthalpy (kcal/mol)
tert-butyl	CC(C)(C)c1ccc([SiH3])cc1	CC(C)(C)c1c[c]c([SiH3])cc1 + [H]	110.9
methoxymethyl	COCc1ccc([SiH3])cc1	COCc1c[c]c([SiH3])cc1 + [H]	111.1
4-methoxyphenyl	COc1ccc(-c2ccc([SiH3])cc2)cc1	COc1ccc(-c2c[c]c([SiH3])cc2)cc1 + [H]	111.1
acetamido	CC(=O)Nc1ccc([SiH3])cc1	CC(=O)Nc1c[c]c([SiH3])cc1 + [H]	111.2
H	[SiH3]c1ccccc1 (silylbenzene)	[SiH3]c1[c]cccc1 + [H]	111.3
4-pyridyl	[SiH3]c1ccc(-c2ccncc2)cc1	[SiH3]c1[c]cc(-c2ccncc2)cc1 + [H]	111.6
methylsulfonyl	CS(=O)(=O)c1ccc([SiH3])cc1	CS(=O)(=O)c1c[c]c([SiH3])cc1 + [H]	111.7

substituent	molecule	product	bond dissociation enthalpy (kcal/mol)
cyclobutyl	FC(F)CO[SiH2]C1CCC1	FC(F)[CH]O[SiH2]C1CCC1 + [H]	95.9
H	FC(F)CO[SiH3]	FC(F)[CH]O[SiH3] + [H]	97.0
mercapto	FC(F)CO[SiH2]S	FC(F)[CH]O[SiH2]S + [H]	97.1
4-cyanophenyl	N#Cc1ccc([SiH2]OCC(F)F)cc1	N#Cc1ccc([SiH2]O[CH]C(F)F)cc1 + [H]	97.1
chloro	FC(F)CO[SiH2]Cl	FC(F)[CH]O[SiH2]Cl + [H]	97.8
nitro	O=[N+]([O-])[SiH2]OCC(F)F	O=[N+]([O-])[SiH2]O[CH]C(F)F + [H]	98.5

Hydrolysis of the C(=O)-O bond with O

substituent	molecule	product	reaction enthalpy (kcal/mol)
methoxy	COCOC(=O)CN(C)C	CN(C)CC(=O)O + COCO	-0.5
aminomethyl	CN(C)CC(=O)OCCN	CN(C)CC(=O)O + NCCO	1.6
ethynyl	C#CCOC(=O)CN(C)C	C#CCO + CN(C)CC(=O)O	2.0
hydroxymethyl	CN(C)CC(=O)OCCO	CN(C)CC(=O)O + OCCO	2.1
vinyl	C=CCOC(=O)CN(C)C	C=CCO + CN(C)CC(=O)O	2.7
phenyl	CN(C)CC(=O)OCc1ccccc1	CN(C)CC(=O)O + OCc1ccccc1	3.3
isopropyl	CC(C)COC(=O)CN(C)C	CC(C)CO + CN(C)CC(=O)O	3.7
H	COC(=O)CN(C)C	CN(C)CC(=O)O + CO	3.7